Electron affinities of radicals (calculated, gas phase, 298.15 K, ±3 kJ/mol):

radical	anion	electron affinity (kJ/mol)
COC(=O)[C](O)C(O)C[Si](C)(C)C	COC(=O)[C-](O)C(O)C[Si](C)(C)C	158.6
[CH2]C(=O)Nc1ccc2cc(CC)oc2c1	[CH2-]C(=O)Nc1ccc2cc(CC)oc2c1	183.9
[CH2]C(=O)CC(OC)(OC)c1ccc(C)cc1	[CH2-]C(=O)CC(OC)(OC)c1ccc(C)cc1	190.8
COC([CH]C(C)=O)(OC)c1ccc(C)cc1	COC([CH-]C(C)=O)(OC)c1ccc(C)cc1	209.4
[CH2]C(=O)OCC(O)Cc1ccccc1	[CH2-]C(=O)OCC(O)Cc1ccccc1	231.3
CC(=O)OCC([O])Cc1ccccc1	CC(=O)OCC([O-])Cc1ccccc1	242.5
CCc1cc2ccc([N]C(C)=O)cc2o1	CCc1cc2ccc([N-]C(C)=O)cc2o1	248.3
[O]c1c(OC(=O)Nc2nn[nH]n2)ccc2[nH]cnc12	O=C(Nc1nn[nH]n1)Oc1ccc2[nH]cnc2c1[O-]	286.7
COC(=O)C([O])C(O)C[Si](C)(C)C	COC(=O)C([O-])C(O)C[Si](C)(C)C	287.5
COC(=O)C(O)C([O])C[Si](C)(C)C	COC(=O)C(O)C([O-])C[Si](C)(C)C	288.0
O=[N+]([O-])C1=CC=C(Cc2ccccc2)[N]1	O=[N+]([O-])c1ccc(Cc2ccccc2)[n-]1	319.6
O=C(Nc1nn[nH]n1)Oc1ccc2c(c1O)N=C[N]2	O=C(Nc1nn[nH]n1)Oc1ccc2[n-]cnc2c1O	331.4
O=C([N]c1nn[nH]n1)Oc1ccc2[nH]cnc2c1O	O=C([N-]c1nn[nH]n1)Oc1ccc2[nH]cnc2c1O	348.7
O=C(NC1=N[N]N=N1)Oc1ccc2[nH]cnc2c1O	O=C(Nc1nn[n-]n1)Oc1ccc2[nH]cnc2c1O	421.5